Computed reaction thermochemistry (gas phase, 298.15 K, ±4 kJ/mol):

reaction: type, ΔH (kJ/mol)
- CC(=O)Oc1cccc(C(=O)OCC=O)c1 + O -> CC(=O)Oc1cccc(C(=O)O)c1 + O=CCO: hydrolysis of the C(=O)-O bond, 3
- CC(=O)Oc1cccc(C(=O)OCC=O)c1 + ClCl -> CC(=O)Oc1cc(C(=O)OCC=O)ccc1Cl + Cl: chlorination of the aromatic ring, -118
- CC(=O)Oc1cccc(C(=O)OCC=O)c1 + ClCl -> CC(=O)Oc1cccc(C(=O)OC(Cl)C=O)c1 + Cl: chlorination of a saturated carbon, -112
- CC(=O)Oc1cccc(C(=O)OCC=O)c1 + NO -> CC(=O)Oc1cccc(C(=O)OCC=NO)c1 + O: oxime formation, -56